A molecule relaxed and distorted, calculated positions (Å). Atoms in the order of the SMILES, hydrogens last

C=C[C@@H](N/C=C\[N+](=O)[O-])C(=O)OC

1744 meV higher:
atom x y z
C1 -1.565 1.988 -0.144
C2 -0.336 2.024 -0.420
C3 0.639 0.873 -0.011
N4 0.173 -0.132 0.751
C5 -0.034 -0.012 1.998
C6 -0.674 -0.955 2.880
N7 -1.326 -2.010 2.411
O8 -1.393 -2.282 1.188
O9 -1.991 -2.627 3.304
C10 1.299 0.470 -1.330
O11 2.131 1.062 -2.000
O12 0.776 -0.778 -1.763
C13 1.281 -1.198 -2.954
H14 -2.238 2.799 -0.432
H15 -2.046 1.160 0.439
H16 0.081 2.850 -0.979
H17 1.499 1.490 0.524
H18 -0.453 -0.893 0.243
H19 0.517 0.843 2.481
H20 -0.784 -0.815 3.894
H21 2.423 -1.393 -2.907
H22 0.771 -2.201 -3.109
H23 1.063 -0.565 -3.765

Relaxed:
atom x y z
C1 -1.597 2.011 -0.112
C2 -0.309 2.035 -0.441
C3 0.680 0.950 -0.074
N4 0.115 -0.125 0.699
C5 -0.022 -0.037 2.028
C6 -0.683 -0.878 2.863
N7 -1.396 -2.008 2.403
O8 -1.402 -2.255 1.186
O9 -1.983 -2.692 3.234
C10 1.309 0.448 -1.366
O11 2.124 1.081 -1.982
O12 0.807 -0.726 -1.748
C13 1.323 -1.220 -2.995
H14 -2.254 2.816 -0.406
H15 -2.025 1.196 0.454
H16 0.109 2.855 -1.013
H17 1.498 1.400 0.492
H18 -0.368 -0.884 0.239
H19 0.469 0.811 2.489
H20 -0.714 -0.739 3.927
H21 2.400 -1.337 -2.931
H22 0.835 -2.174 -3.148
H23 1.083 -0.526 -3.795